Computed torsional energies (gas phase, the rest relaxed at each angle, atoms numbered as in the SMILES, hydrogens last, ±0.4 kJ/mol)

C=C=Cc1ccc(F)cc1:

C2-C3-C4-C5 angle (degrees): torsional energy (kJ/mol)
- 0: 0.0
- 60: 12.4
- 120: 12.4
- 180: 0.0
- 240: 12.4
- 300: 12.4

CC(=O)Cc1cccs1:

C1-C2-C4-C5 angle (degrees): torsional energy (kJ/mol)
- 0: 2.9
- 60: 0.5
- 120: 5.0
- 180: 4.6
- 240: 5.0
- 300: 0.5

O=C1OC[C@@H]1O:

C4-C5-O6-H10 angle (degrees): torsional energy (kJ/mol)
- 0: 12.7
- 60: 10.7
- 120: 5.6
- 180: 0.5
- 240: 2.6
- 300: 2.3

CC(=S)OC(F)(F)F:

C1-C2-O4-C5 angle (degrees): torsional energy (kJ/mol)
- 0: 14.1
- 60: 20.6
- 120: 18.4
- 180: 0.0
- 240: 18.4
- 300: 20.6

O=C(O)C1C=CCC=C1:

O1-C2-C4-C5 angle (degrees): torsional energy (kJ/mol)
- 0: 0.0
- 60: 3.3
- 120: 0.0
- 180: 3.2
- 240: 0.0
- 300: 3.3

CC(C)c1cnco1:

C1-C2-C4-C5 angle (degrees): torsional energy (kJ/mol)
- 0: 0.1
- 60: 7.3
- 120: 0.0
- 180: 9.2
- 240: 0.0
- 300: 7.3